**Deprotonation enthalpies, computed (gas phase, 298.15 K, ±2 kJ/mol)**

**COc1cccc(C(=O)NC[N+](=O)[O-])c1**

ion formed: atom, deprotonation enthalpy (kJ/mol)
COc1cccc(C(=O)[N-]C[N+](=O)[O-])c1: N, 1415.7
COc1cccc(C(=O)N[CH-][N+](=O)[O-])c1: C, 1430.2

**C1CC2NCCC2N1**

C1CC2NCCC2[N-]1: N, 1610.6

**NCC(O)=CC(=O)CS**

NCC([O-])=CC(=O)CS: O, 1390.8
NCC(O)=CC(=O)C[S-]: S, 1421.6